Reaction thermochemistry, computed (gas phase, 298.15 K, ±0.7 kcal/mol)

| reaction | reaction enthalpy (kcal/mol) | ΔG (kcal/mol) |
| --- | --- | --- |
| C#CC1CCN(C(N)=O)C(=O)C1 + C = C#C + CC1CCN(C(N)=O)C(=O)C1 | 5.4 | 5.4 |
| C#CC1CCN(C(N)=O)C(=O)C1 + ClCl = C#CC1(Cl)CCN(C(N)=O)C(=O)C1 + Cl | -28.1 | -27.2 |
| CSc1cc2ccc(N)cc2o1 + O[N+](=O)[O-] = CSc1cc2c([N+](=O)[O-])cc(N)cc2o1 + O | -30.9 | -29.1 |
| CSc1cc2ccc(N)cc2o1 + ClCl = CSc1cc2cc(Cl)c(N)cc2o1 + Cl | -29.8 | -29.1 |
| CC(=O)C1CC(S)CO1 + CN = CN=C(C)C1CC(S)CO1 + O | -1.5 | -0.8 |
| CC(=O)C1CC(S)CO1 + ClCl = O=C(CCl)C1CC(S)CO1 + Cl | -24.3 | -23.8 |
| SN1CCOCC1 + ClCl = SN1CCOC(Cl)C1 + Cl | -32.0 | -31.4 |
| SN1CCOCC1 + ClCl = SN1CCOCC1Cl + Cl | -30.4 | -30.1 |